# Calculated reaction energies (gas phase, 298.15 K, from a machine-learned potential, ±0.6 kcal/mol)

reaction	heat of reaction (kcal/mol)
O=[N+]([O-])COCO + chlorine (ClCl) ⇌ O=[N+]([O-])C(Cl)OCO + hydrogen chloride (Cl)	-25.1
O=[N+]([O-])COCO + chlorine (ClCl) ⇌ O=[N+]([O-])COC(O)Cl + hydrogen chloride (Cl)	-31.1